# Calculated conformers of C=Cc1cccc(/C=C/CC#N)c1 (isolated molecules, atoms numbered as in the SMILES, hydrogens last, from a machine-learned potential, ±0.1 kcal/mol)

{"conformer": "1", "shape": "C1-C2-C3-C4 179°; C6-C7-C8-C9 12°; C8-C9-C10-C11 0°", "delta_e_kcal_per_mol": 0.00}
{"conformer": "2", "shape": "C1-C2-C3-C4 2°; C6-C7-C8-C9 168°; C8-C9-C10-C11 0°", "delta_e_kcal_per_mol": 0.03}
{"conformer": "3", "shape": "C1-C2-C3-C4 -6°; C6-C7-C8-C9 18°; C8-C9-C10-C11 0°", "delta_e_kcal_per_mol": 0.09}
{"conformer": "4", "shape": "C1-C2-C3-C4 -175°; C6-C7-C8-C9 -162°; C8-C9-C10-C11 0°", "delta_e_kcal_per_mol": 0.16}
{"conformer": "5", "shape": "C1-C2-C3-C4 173°; C6-C7-C8-C9 160°; C8-C9-C10-C11 -123°", "delta_e_kcal_per_mol": 0.85}